**Tautomeric equilibria (computed, gas phase, 298.15 K, machine-learned potential, ±3 kJ/mol)**

tautomer A: tautomer B | ΔH (A to B) (kJ/mol) | ΔG (A to B) (kJ/mol) | B at equilibrium (%)
O=S(=O)(CS)NC=[N+]([O-])O: O=[N+]([O-])CNS(=O)(=O)CS | -49.2 | -46.1 | >99
[N-]=[N+]=NCC(O)=Cc1ccccc1: [N-]=[N+]=NCC(=O)Cc1ccccc1 | -28.3 | -29.7 | >99
[N-]=[N+]=NC=C(O)Cc1ccccc1: [N-]=[N+]=NCC(=O)Cc1ccccc1 | -18.5 | -18.7 | >99
C=C(O)Oc1ccc2ccc(N=C(C)O)cc2n1: CC(=O)Nc1ccc2ccc(OC(C)=O)nc2c1 | -121.3 | -128.1 | >99
C=C(O)N=c1ccc2ccc(OC(=C)O)[nH]c-2c1: CC(=O)Nc1ccc2ccc(OC(C)=O)nc2c1 | -301.7 | -306.8 | >99
C=C(O)Nc1ccc2ccc(OC(C)=O)nc2c1: CC(=O)Nc1ccc2ccc(OC(C)=O)nc2c1 | -99.5 | -102.8 | >99
CC(=O)N=c1ccc2ccc(OC(C)=O)[nH]c-2c1: CC(=O)Nc1ccc2ccc(OC(C)=O)nc2c1 | -123.3 | -124.7 | >99